**Calculated deprotonation enthalpies (isolated molecules, 298.15 K, machine-learned potential, ±2 kJ/mol)**

**CN(C)c1coc(N)n1**

{"ion_formed": "CN(C)c1coc([NH-])n1", "atom": "N", "deprotonation_enthalpy_kj_per_mol": 1493}

**CN(C)c1coc(O)n1**

{"ion_formed": "CN(C)c1coc([O-])n1", "atom": "O", "deprotonation_enthalpy_kj_per_mol": 1397}

**CN(C)c1coc(S)n1**

{"ion_formed": "CN(C)c1coc([S-])n1", "atom": "S", "deprotonation_enthalpy_kj_per_mol": 1386}

**CN(C)c1nc(N)co1**

{"ion_formed": "CN(C)c1nc([NH-])co1", "atom": "N", "deprotonation_enthalpy_kj_per_mol": 1559}